**Computed conformers (gas phase, atoms numbered as in the SMILES, hydrogens last, ±0.4 kJ/mol)**

CO[C@H]1CC[C@H](NC(=O)C[N+](=O)[O-])NCN1

conformer	shape	relative energy (kJ/mol)
1	C1-O2-C3-C4 167°; C5-C6-N7-C8 172°; C6-N7-C8-O9 0°; N7-C8-C10-N11 -33°; C8-C10-N11-O12 69°; hydrogen bond N7-H···O12 2.09 Å	0.00
2	C1-O2-C3-C4 167°; C5-C6-N7-C8 78°; C6-N7-C8-O9 -1°; N7-C8-C10-N11 -33°; C8-C10-N11-O12 -109°; hydrogen bond N7-H···O13 2.13 Å	3.58
3	C1-O2-C3-C4 166°; C5-C6-N7-C8 171°; C6-N7-C8-O9 0°; N7-C8-C10-N11 28°; C8-C10-N11-O12 113°; hydrogen bond N7-H···O13 2.06 Å	5.96
4	C1-O2-C3-C4 167°; C5-C6-N7-C8 90°; C6-N7-C8-O9 2°; N7-C8-C10-N11 36°; C8-C10-N11-O12 112°; hydrogen bond N7-H···O13 2.07 Å	9.48

CO[C@H]1CC[C@@H](NC(=O)C[N+](=O)[O-])NCN1

conformer	shape	relative energy (kJ/mol)
1	C1-O2-C3-C4 66°; C5-C6-N7-C8 -76°; C6-N7-C8-O9 4°; N7-C8-C10-N11 -27°; C8-C10-N11-O12 -110°; hydrogen bond N7-H···O13 2.14 Å	0.00
2	C1-O2-C3-C4 67°; C5-C6-N7-C8 -151°; C6-N7-C8-O9 9°; N7-C8-C10-N11 -27°; C8-C10-N11-O12 69°; hydrogen bond N7-H···O12 2.10 Å	4.50
3	C1-O2-C3-C4 67°; C5-C6-N7-C8 -171°; C6-N7-C8-O9 1°; N7-C8-C10-N11 -29°; C8-C10-N11-O12 -112°; hydrogen bond N7-H···O13 2.09 Å	7.00
4	C1-O2-C3-C4 68°; C5-C6-N7-C8 -73°; C6-N7-C8-O9 6°; N7-C8-C10-N11 39°; C8-C10-N11-O12 -70°; hydrogen bond N7-H···O12 2.12 Å	8.49
5	C1-O2-C3-C4 170°; C5-C6-N7-C8 -163°; C6-N7-C8-O9 173°; N7-C8-C10-N11 93°; C8-C10-N11-O12 -38°	13.40

CO[C@H]1CC[C@H](NC(C)=O)NC1

conformer	shape	relative energy (kJ/mol)
1	C1-O2-C3-C4 162°; C5-C6-N7-C8 86°; C6-N7-C8-C9 -173°; O2 on C3 equatorial; N7 on C6 equatorial	0.00
2	C1-O2-C3-C4 72°; C5-C6-N7-C8 72°; C6-N7-C8-C9 169°; O2 on C3 equatorial; N7 on C6 equatorial	6.59
3	C1-O2-C3-C4 73°; C5-C6-N7-C8 166°; C6-N7-C8-C9 -13°; O2 on C3 equatorial; N7 on C6 equatorial	10.18
4	C1-O2-C3-C4 166°; C5-C6-N7-C8 165°; C6-N7-C8-C9 -10°; O2 on C3 equatorial; N7 on C6 equatorial	10.48
5	C1-O2-C3-C4 78°; C5-C6-N7-C8 79°; C6-N7-C8-C9 179°	14.92